**Conformers, computed (isolated molecules, atoms numbered as in the SMILES, hydrogens last, machine-learned potential, ±0.4 kJ/mol)**

CCO[C@]1(CC)C[C@]2(CNC(F)F)C[C@@H]2N1:

conformer	shape	energy above the lowest (kJ/mol)
1	C1-C2-O3-C4 -167°; C2-O3-C4-C5 -61°; O3-C4-C5-C6 -54°; C7-C8-C9-N10 61°; C8-C9-N10-C11 -167°	0.0
2	C1-C2-O3-C4 -169°; C2-O3-C4-C5 -62°; O3-C4-C5-C6 -53°; C7-C8-C9-N10 -74°; C8-C9-N10-C11 -178°	2.2
3	C1-C2-O3-C4 -176°; C2-O3-C4-C5 -59°; O3-C4-C5-C6 -53°; C7-C8-C9-N10 -77°; C8-C9-N10-C11 90°	4.4
4	C1-C2-O3-C4 -171°; C2-O3-C4-C5 -170°; O3-C4-C5-C6 62°; C7-C8-C9-N10 -63°; C8-C9-N10-C11 -64°	12.5
5	C1-C2-O3-C4 -169°; C2-O3-C4-C5 -57°; O3-C4-C5-C6 -55°; C7-C8-C9-N10 -73°; C8-C9-N10-C11 171°	12.7

CCO[C@]1(CC)C[C@H]2[C@H](N(CSC)C(C)C)[C@H](CCO)C[C@@H]2N1:

conformer	shape	energy above the lowest (kJ/mol)
1	C1-C2-O3-C4 174°; C2-O3-C4-C5 -179°; O3-C4-C5-C6 56°; C8-C9-N10-C11 169°; C9-N10-C11-S12 172°; hydrogen bond O20-H···N10 1.80 Å	0.0
2	C1-C2-O3-C4 172°; C2-O3-C4-C5 180°; O3-C4-C5-C6 56°; C8-C9-N10-C11 -23°; C9-N10-C11-S12 -167°	9.5
3	C1-C2-O3-C4 -95°; C2-O3-C4-C5 -170°; O3-C4-C5-C6 -61°; C8-C9-N10-C11 175°; C9-N10-C11-S12 -64°	17.3
4	C1-C2-O3-C4 109°; C2-O3-C4-C5 -178°; O3-C4-C5-C6 56°; C8-C9-N10-C11 -50°; C9-N10-C11-S12 99°	24.2
5	C1-C2-O3-C4 -73°; C2-O3-C4-C5 -44°; O3-C4-C5-C6 83°; C8-C9-N10-C11 42°; C9-N10-C11-S12 67°; hydrogen bond O20-H···N10 1.85 Å	27.6

CCO[C@]1(CC)C[C@H]2[C@H](N(CSC)C(C)C)[C@@H](CCO)C[C@H]2N1:

conformer	shape	energy above the lowest (kJ/mol)
1	C1-C2-O3-C4 -167°; C2-O3-C4-C5 -60°; O3-C4-C5-C6 -53°; C8-C9-N10-C11 -175°; C9-N10-C11-S12 -60°	0.0
2	C1-C2-O3-C4 174°; C2-O3-C4-C5 -178°; O3-C4-C5-C6 -59°; C8-C9-N10-C11 155°; C9-N10-C11-S12 -146°	9.9
3	C1-C2-O3-C4 -165°; C2-O3-C4-C5 -60°; O3-C4-C5-C6 -55°; C8-C9-N10-C11 93°; C9-N10-C11-S12 158°	13.9
4	C1-C2-O3-C4 72°; C2-O3-C4-C5 -97°; O3-C4-C5-C6 -173°; C8-C9-N10-C11 -83°; C9-N10-C11-S12 67°	20.9
5	C1-C2-O3-C4 85°; C2-O3-C4-C5 161°; O3-C4-C5-C6 -64°; C8-C9-N10-C11 71°; C9-N10-C11-S12 -81°	21.1